Proton affinities, computed (isolated molecules, 298.15 K, from a machine-learned potential, ±2 kJ/mol)

**CN(C)c1nncc2cnccc12**

ion formed: atom, proton affinity (kJ/mol)
CN(C)c1[nH+]ncc2cnccc12: N, 968.7
CN(C)c1n[nH+]cc2cnccc12: N, 963.6
CN(C)c1nncc2c[nH+]ccc12: N, 915.0
C[NH+](C)c1nncc2cnccc12: N, 900.0

**CN(C)c1nncs1**

CN(C)c1n[nH+]cs1: N, 932.2
C[NH+](C)c1nncs1: N, 864.4

**CN(C)c1nnn[nH]1**

CN(C)c1[nH]nn[nH+]1: N, 915.4
CN(C)c1n[nH+]n[nH]1: N, 903.8
CN(C)c1nn[nH+][nH]1: N, 856.9
C[NH+](C)c1nnn[nH]1: N, 823.8

**CN(C)c1nnnc2c1SC(OCO)CC2**

CN(C)c1nn[nH+]c2c1SC(OCO)CC2: N, 975.1
CN(C)c1n[nH+]nc2c1SC(OCO)CC2: N, 972.3
CN(C)c1[nH+]nnc2c1SC(OCO)CC2: N, 958.7
C[NH+](C)c1nnnc2c1SC(OCO)CC2: N, 921.4
CN(C)c1nnnc2c1[SH+]C(OCO)CC2: S, 811.2
CN(C)c1nnnc2c1SC([OH+]CO)CC2: O, 794.1

**CN(C)c1nnnc2ccc(F)c(C(NB(O)O)C3CCCC3)c12**

CN(C)c1nn[nH+]c2ccc(F)c(C(NB(O)O)C3CCCC3)c12: N, 981.5
CN(C)c1n[nH+]nc2ccc(F)c(C(NB(O)O)C3CCCC3)c12: N, 975.7
CN(C)c1[nH+]nnc2ccc(F)c(C(NB(O)O)C3CCCC3)c12: N, 968.4
C[NH+](C)c1nnnc2ccc(F)c(C(NB(O)O)C3CCCC3)c12: N, 936.0
CN(C)c1nnnc2ccc(F)c(C([NH2+]B(O)O)C3CCCC3)c12: N, 892.5
CN(C)c1nnnc2ccc(F)c(C(NB(O)[OH2+])C3CCCC3)c12: O, 787.1

**CN(C)c1nnno1**

CN(C)c1[nH+]nno1: N, 869.5
CN(C)c1n[nH+]no1: N, 828.2
CN(C)c1nn[nH+]o1: N, 803.7
C[NH+](C)c1nnno1: N, 788.2

**CN(C)c1nnon1**

C[NH+](C)c1nnon1: N, 820.4
CN(C)c1nno[nH+]1: N, 820.0
CN(C)c1non[nH+]1: N, 792.1
CN(C)c1n[nH+]on1: N, 757.1

**CN(C)c1nsc(OC(N)=O)n1**

CN(C)c1nc(OC(N)=O)s[nH+]1: N, 958.0
C[NH+](C)c1nsc(OC(N)=O)n1: N, 919.7
CN(C)c1nsc(OC(N)=O)[nH+]1: N, 917.3